## Computed reaction thermochemistry (isolated molecules, 298.15 K, from a machine-learned potential, ±0.6 kcal/mol)

| reaction | ΔH (kcal/mol) |
| --- | --- |
| CC(=O)N=CBr + C → CC + O=CN=CBr | 11.5 |
| OOc1ccccc1 + O[N+](=O)[O-] → O=[N+]([O-])c1ccccc1OO + O | -26.4 |
| COOC=CCC(C)C + Cl → COOCC(Cl)CC(C)C | -14.5 |
| CSC1C=C1 + Cl → CSC1CC1Cl | -38.1 |
| NCCC=NCC(N)=O + ClCl → NCCC=NC(Cl)C(N)=O + Cl | -27.5 |
| OCCC1CCCC1O + ClCl → OCCC1(Cl)CCCC1O + Cl | -35.0 |
| N#CCC(=O)NCN + C → CCC#N + NCNC=O | 7.4 |
| Cc1cncc(C)c1O + ClCl → Cc1cnc(Cl)c(C)c1O + Cl | -30.7 |
| CC#CC(C)Cl + O → CC#CC(C)O + Cl | 4.1 |
| Cn1cccc1 + O[N+](=O)[O-] → Cn1cccc1[N+](=O)[O-] + O | -29.8 |
| NCC(=O)NCC=O + C → C=O + CCNC(=O)CN | 10.3 |
| C#CC1C2CCCC12 + [H][H] → C=CC1C2CCCC12 | -39.2 |